**Computed proton affinities (isolated molecules, 298.15 K, machine-learned potential, ±0.02 eV)**

CC(C)c1cccnc1OS(C)(=O)=O:

{"ion_formed": "CC(C)c1ccc[nH+]c1OS(C)(=O)=O", "atom": "N", "proton_affinity_ev": 9.590}
{"ion_formed": "CC(C)c1cccnc1[OH+]S(C)(=O)=O", "atom": "O", "proton_affinity_ev": 7.858}

[SiH3]OCCl:

{"ion_formed": "[SiH3][OH+]CCl", "atom": "O", "proton_affinity_ev": 7.739}